# Enthalpies of isomers of C12H25N3O, computed (isolated molecules, 298.15 K, ±1.1 kJ/mol)

isomer                                     ΔH relative to the lowest isomer listed (kJ/mol)
C[C@H]1CN[C@H](NC[C@@H]2CCCC[C@@H]2O)NC1   18
C[C@H]1CN[C@H](NC[C@@H]2CCCC[C@H]2O)NC1    15
C[C@H]1CN[C@@H](NC[C@@H]2CCCC[C@@H]2O)NC1  10
C[C@H]1CN[C@@H](NC[C@@H]2CCCC[C@H]2O)NC1   0